# Reaction energies, calculated (gas phase, 298.15 K, machine-learned potential, ±0.03 eV)

reaction: type | reaction enthalpy (eV)
- CC(C)c1cccc(OCN(C)C)c1 + O[N+](=O)[O-] ⇌ CC(C)c1cc(OCN(C)C)ccc1[N+](=O)[O-] + O: nitration of the aromatic ring with nitric acid | -1.246
- CC(C)c1cccc(OCN(C)C)c1 + C ⇌ CC + CCc1cccc(OCN(C)C)c1: exchange of groups with methane | 0.166
- CC(C)c1cccc(OCN(C)C)c1 + C ⇌ CCC + Cc1cccc(OCN(C)C)c1: exchange of groups with methane | 0.166
- CC(C)c1cccc(OCN(C)C)c1 + ClCl ⇌ CC(C)c1cccc(OCN(C)CCl)c1 + Cl: chlorination of a saturated carbon | -1.415
- CC(C)c1cccc(OCN(C)C)c1 + O[N+](=O)[O-] ⇌ CC(C)c1cc(OCN(C)C)cc([N+](=O)[O-])c1 + O: nitration of the aromatic ring with nitric acid | -1.377
- CC(C)c1cccc(OCN(C)C)c1 + ClCl ⇌ CC(C)c1cccc(OCN(C)C)c1Cl + Cl: chlorination of the aromatic ring | -1.219
- CC(C)c1cccc(OCN(C)C)c1 + ClCl ⇌ CC(C)c1cc(Cl)cc(OCN(C)C)c1 + Cl: chlorination of the aromatic ring | -1.301
- CC(C)c1cccc(OCN(C)C)c1 + ClCl ⇌ CN(C)COc1cccc(C(C)(C)Cl)c1 + Cl: chlorination of a saturated carbon | -1.351
- CC(C)c1cccc(OCN)c1 + C ⇌ CC + CCc1cccc(OCN)c1: exchange of groups with methane | 0.167
- CC(C)c1cccc(OCN)c1 + ClCl ⇌ CC(C)(Cl)c1cccc(OCN)c1 + Cl: chlorination of a saturated carbon | -1.369
- CC(C)c1cccc(OCN)c1 + O[N+](=O)[O-] ⇌ CC(C)c1ccc([N+](=O)[O-])c(OCN)c1 + O: nitration of the aromatic ring with nitric acid | -1.126
- CC(C)c1cccc(OCN)c1 + ClCl ⇌ CC(C)c1ccc(Cl)c(OCN)c1 + Cl: chlorination of the aromatic ring | -1.217
- CC(C)c1cccc(OCN)c1 + ClCl ⇌ CC(C)c1cccc(OC(N)Cl)c1 + Cl: chlorination of a saturated carbon | -1.394
- CC(C)c1cccc(OCN)c1 + ClCl ⇌ CC(C)c1cc(Cl)cc(OCN)c1 + Cl: chlorination of the aromatic ring | -1.289
- CC(C)c1cccc(OCN)c1 + O[N+](=O)[O-] ⇌ CC(C)c1cccc(OCN)c1[N+](=O)[O-] + O: nitration of the aromatic ring with nitric acid | -1.099
- CC(C)c1cccc(OCO)c1 + O[N+](=O)[O-] ⇌ CC(C)c1cc(OCO)ccc1[N+](=O)[O-] + O: nitration of the aromatic ring with nitric acid | -1.231
- CC(C)c1cccc(OCO)c1 + ClCl ⇌ CC(C)(Cl)c1cccc(OCO)c1 + Cl: chlorination of a saturated carbon | -1.353
- CC(C)c1cccc(OCO)c1 + O[N+](=O)[O-] ⇌ CC(C)c1cccc(OCO)c1[N+](=O)[O-] + O: nitration of the aromatic ring with nitric acid | -1.107
- CC(C)c1cccc(OCO)c1 + C ⇌ CCC + Cc1cccc(OCO)c1: exchange of groups with methane | 0.174
- CC(C)c1cccc(OCO)c1 ⇌ CC(C)c1cccc(OC=O)c1 + [H][H]: loss of hydrogen from the alcohol | 0.322
- CC(C)c1cccc(OCO)c1 + ClCl ⇌ CC(C)c1cccc(OC(O)Cl)c1 + Cl: chlorination of a saturated carbon | -1.389
- CC(C)c1cccc(OCO)c1 + ClCl ⇌ CC(C)c1ccc(Cl)c(OCO)c1 + Cl: chlorination of the aromatic ring | -1.206
- CC(C)c1cccc(OCO)c1 + ClCl ⇌ CC(C)c1cccc(OCO)c1Cl + Cl: chlorination of the aromatic ring | -1.184
- CC(C)c1cccc(OCS)c1 + O[N+](=O)[O-] ⇌ CC(C)c1ccc([N+](=O)[O-])c(OCS)c1 + O: nitration of the aromatic ring with nitric acid | -1.099
- CC(C)c1cccc(OCS)c1 + C ⇌ CCC + Cc1cccc(OCS)c1: exchange of groups with methane | 0.177
- CC(C)c1cccc(OCS)c1 + O[N+](=O)[O-] ⇌ CC(C)c1cc(OCS)cc([N+](=O)[O-])c1 + O: nitration of the aromatic ring with nitric acid | -1.346
- CC(C)c1cccc(OCS)c1 + ClCl ⇌ CC(C)c1cc(Cl)cc(OCS)c1 + Cl: chlorination of the aromatic ring | -1.283
- CC(C)c1cccc(OCS)c1 + ClCl ⇌ CC(C)(Cl)c1cccc(OCS)c1 + Cl: chlorination of a saturated carbon | -1.364
- CC(C)c1cccc(OCS)c1 + ClCl ⇌ CC(CCl)c1cccc(OCS)c1 + Cl: chlorination of a saturated carbon | -1.252
- CC(C)c1cccc(OCS)c1 + ClCl ⇌ CC(C)c1cccc(OCS)c1Cl + Cl: chlorination of the aromatic ring | -1.124
- CC(C)c1cccc(OCS)c1 + C ⇌ CC + CCc1cccc(OCS)c1: exchange of groups with methane | 0.172
- CC(C)c1cccc(OC[N+](=O)[O-])c1 + O[N+](=O)[O-] ⇌ CC(C)c1cc(OC[N+](=O)[O-])cc([N+](=O)[O-])c1 + O: nitration of the aromatic ring with nitric acid | -1.276
- CC(C)c1cccc(OC[N+](=O)[O-])c1 + O[N+](=O)[O-] ⇌ CC(C)c1ccc([N+](=O)[O-])c(OC[N+](=O)[O-])c1 + O: nitration of the aromatic ring with nitric acid | -1.104
- CC(C)c1cccc(OC[N+](=O)[O-])c1 + C ⇌ CCC + Cc1cccc(OC[N+](=O)[O-])c1: exchange of groups with methane | 0.178
- CC(C)c1cccc(OC[N+](=O)[O-])c1 + ClCl ⇌ CC(C)c1cccc(OC(Cl)[N+](=O)[O-])c1 + Cl: chlorination of a saturated carbon | -1.059
- CC(C)c1cccc(OC[N+](=O)[O-])c1 + ClCl ⇌ CC(C)(Cl)c1cccc(OC[N+](=O)[O-])c1 + Cl: chlorination of a saturated carbon | -1.351
- CC(C)c1cccc(OC[N+](=O)[O-])c1 + ClCl ⇌ CC(C)c1cc(OC[N+](=O)[O-])ccc1Cl + Cl: chlorination of the aromatic ring | -1.224
- CC(C)c1cccc(OC[N+](=O)[O-])c1 + ClCl ⇌ CC(C)c1cc(Cl)cc(OC[N+](=O)[O-])c1 + Cl: chlorination of the aromatic ring | -1.260
- CC(C)c1cccc(OC[N+](=O)[O-])c1 + C ⇌ CC + CCc1cccc(OC[N+](=O)[O-])c1: exchange of groups with methane | 0.173
- CCCOc1cccc(-c2ccccc2)c1 + O[N+](=O)[O-] ⇌ CCCOc1cc(-c2ccccc2)ccc1[N+](=O)[O-] + O: nitration of the aromatic ring with nitric acid | -1.111
- CCCOc1cccc(-c2ccccc2)c1 + ClCl ⇌ CCC(Cl)Oc1cccc(-c2ccccc2)c1 + Cl: chlorination of a saturated carbon | -1.434
- CCCOc1cccc(-c2ccccc2)c1 + C ⇌ CC + CCOc1cccc(-c2ccccc2)c1: exchange of groups with methane | 0.116
- CCCOc1cccc(-c2ccccc2)c1 + ClCl ⇌ CCCOc1cc(Cl)cc(-c2ccccc2)c1 + Cl: chlorination of the aromatic ring | -1.283
- CCCOc1cccc(-c2ccccc2)c1 + ClCl ⇌ CCCOc1cccc(-c2ccccc2)c1Cl + Cl: chlorination of the aromatic ring | -1.130
- CCCOc1cccc(-c2ccccc2)c1 + ClCl ⇌ ClCCCOc1cccc(-c2ccccc2)c1 + Cl: chlorination of a saturated carbon | -1.256
- CCCOc1cccc(-c2ccccc2)c1 + O[N+](=O)[O-] ⇌ CCCOc1cccc(-c2ccccc2)c1[N+](=O)[O-] + O: nitration of the aromatic ring with nitric acid | -1.049
- CCCOc1cccc(Br)c1 + O[N+](=O)[O-] ⇌ CCCOc1cc(Br)cc([N+](=O)[O-])c1 + O: nitration of the aromatic ring with nitric acid | -1.277
- CCCOc1cccc(Br)c1 + Cl ⇌ CCCOc1cccc(Cl)c1 + Br: exchange of bromine for chlorine | 0.047
- CCCOc1cccc(Br)c1 + C ⇌ CCC + COc1cccc(Br)c1: exchange of groups with methane | 0.259
- CCCOc1cccc(Br)c1 + O[N+](=O)[O-] ⇌ CCCOc1cccc(Br)c1[N+](=O)[O-] + O: nitration of the aromatic ring with nitric acid | -0.953
- CCCOc1cccc(Br)c1 + ClCl ⇌ CCCOc1cccc(Br)c1Cl + Cl: chlorination of the aromatic ring | -1.114
- CCCOc1cccc(Br)c1 + ClCl ⇌ CCCOc1cc(Cl)cc(Br)c1 + Cl: chlorination of the aromatic ring | -1.246
- CCCOc1cccc(Br)c1 + ClCl ⇌ CCC(Cl)Oc1cccc(Br)c1 + Cl: chlorination of a saturated carbon | -1.399
- CCCOc1cccc(Br)c1 + C ⇌ CC + CCOc1cccc(Br)c1: exchange of groups with methane | 0.115
- CCCOc1cccc(C#N)c1 + O ⇌ CCCOc1cccc(C(N)=O)c1: addition of water to the C≡N bond | -0.770
- CCCOc1cccc(C#N)c1 + ClCl ⇌ N#Cc1cccc(OCCCCl)c1 + Cl: chlorination of a saturated carbon | -1.244
- CCCOc1cccc(C#N)c1 + ClCl ⇌ CC(Cl)COc1cccc(C#N)c1 + Cl: chlorination of a saturated carbon | -1.307
- CCCOc1cccc(C#N)c1 + O[N+](=O)[O-] ⇌ CCCOc1cccc(C#N)c1[N+](=O)[O-] + O: nitration of the aromatic ring with nitric acid | -0.877
- CCCOc1cccc(C#N)c1 + O[N+](=O)[O-] ⇌ CCCOc1ccc([N+](=O)[O-])c(C#N)c1 + O: nitration of the aromatic ring with nitric acid | -1.064
- CCCOc1cccc(C#N)c1 + ClCl ⇌ CCCOc1ccc(Cl)c(C#N)c1 + Cl: chlorination of the aromatic ring | -1.165
- CCCOc1cccc(C#N)c1 + C ⇌ C#N + CCCOc1cccc(C)c1: exchange of groups with methane | 0.405
- CCCOc1cccc(C#N)c1 + ClCl ⇌ CCCOc1cc(C#N)ccc1Cl + Cl: chlorination of the aromatic ring | -1.187